# Tautomers (calculated, isolated molecules, 298.15 K, from a machine-learned potential, ±3 kJ/mol)

tautomer A: tautomer B; ΔH (A to B) (kJ/mol); ΔG (A to B) (kJ/mol)
CCCN=C(O)C(N)c1ccccc1: CCCNC(=O)C(N)c1ccccc1; -56.0; -56.4
CCCNC(O)C(=N)c1ccccc1: CCCNC(=O)C(N)c1ccccc1; -85.8; -86.0
CCCNC(O)=C(N)c1ccccc1: CCCNC(=O)C(N)c1ccccc1; -85.2; -85.1